Reaction enthalpies from bond strengths, calculated (isolated molecules, 298.15 K, bond dissociation enthalpies in kJ/mol, ±2 kJ/mol)

C=CC=COP(=O)(O)O + ClCl (chlorine) -> C=CCl (vinyl chloride) + O=P(O)(O)OC=CCl: ΔH -57.5 kJ/mol
  broken: C-C in C=CC=COP(=O)(O)O 498.1, Cl-Cl in ClCl (chlorine) 242.0
  formed: C-Cl in C=CCl (vinyl chloride) 396.0, C-Cl in O=P(O)(O)OC=CCl 401.6